Bonds broken and formed (computed, gas phase, 298.15 K, bond dissociation enthalpies in kcal/mol, ±0.6 kcal/mol):

C#Cc1cccc(C(=O)OCF)c1 + Cl -> C#Cc1cccc(C(=O)OC(F)Cl)c1 + [H][H]
Broken: C-H in C#Cc1cccc(C(=O)OCF)c1 101.4, Cl-H in Cl 103.0
Formed: C-Cl in C#Cc1cccc(C(=O)OC(F)Cl)c1 84.7, H-H in [H][H] 104.1
ΔH = 204.4 - 188.8 = 15.6 kcal/mol

FC(F)(F)c1cc(Cl)nc(Br)c1 + [H][H] -> FC(F)F + Clc1cccc(Br)n1
Broken: C-C in FC(F)(F)c1cc(Cl)nc(Br)c1 107.4, H-H in [H][H] 104.1
Formed: C-H in FC(F)F 106.6, C-H in Clc1cccc(Br)n1 112.9
ΔH = 211.5 - 219.5 = -8.0 kcal/mol